Bond strengths, calculated (gas phase, 298.15 K, machine-learned potential, ±0.02 eV)

COC(=O)C1C=CCCC1[SiH3]:

bond	radicals formed	bond dissociation enthalpy (eV)
C-C	CO[C]=O + [SiH3]C1[CH]C=CCC1	3.265
C-H	COC(=O)[C]1C=CCCC1[SiH3] + hydrogen atom ([H])	3.337
C-Si	COC(=O)C1[CH]CCC=C1 + [SiH3]	3.627
C-H	COC(=O)C1C=C[CH]CC1[SiH3] + hydrogen atom ([H])	3.661
C-O	methyl radical ([CH3]) + [O]C(=O)C1C=CCCC1[SiH3]	3.819
Si-H	COC(=O)C1C=CCCC1[SiH2] + hydrogen atom ([H])	4.009
C-H	COC(=O)C1C=CCC[C]1[SiH3] + hydrogen atom ([H])	4.089
C-H	COC(=O)C1C=CC[CH]C1[SiH3] + hydrogen atom ([H])	4.217
C-H	[CH2]OC(=O)C1C=CCCC1[SiH3] + hydrogen atom ([H])	4.351
C-O	methoxy radical (C[O]) + O=[C]C1C=CCCC1[SiH3]	4.352
C-H	COC(=O)C1C=[C]CCC1[SiH3] + hydrogen atom ([H])	4.731
C-H	COC(=O)C1[C]=CCCC1[SiH3] + hydrogen atom ([H])	4.778

COC(=O)C1C=CCCC1c1ccc(C)cc1:

bond	radicals formed	bond dissociation enthalpy (eV)
C-C	CO[C]=O + Cc1ccc(C2[CH]C=CCC2)cc1	3.353
C-H	COC(=O)[C]1C=CCCC1c1ccc(C)cc1 + hydrogen atom ([H])	3.401
C-H	COC(=O)C1C=C[CH]CC1c1ccc(C)cc1 + hydrogen atom ([H])	3.653
C-O	methyl radical ([CH3]) + Cc1ccc(C2CCC=CC2C([O])=O)cc1	3.805
C-H	COC(=O)C1C=CCC[C]1c1ccc(C)cc1 + hydrogen atom ([H])	3.847
C-H	[CH2]c1ccc(C2CCC=CC2C(=O)OC)cc1 + hydrogen atom ([H])	3.872
C-H	COC(=O)C1C=CC[CH]C1c1ccc(C)cc1 + hydrogen atom ([H])	4.288
C-H	[CH2]OC(=O)C1C=CCCC1c1ccc(C)cc1 + hydrogen atom ([H])	4.313
C-O	methoxy radical (C[O]) + Cc1ccc(C2CCC=CC2[C]=O)cc1	4.359
C-C	COC(=O)C1C=CCCC1c1cc[c]cc1 + methyl radical ([CH3])	4.476
C-C	COC(=O)C1[CH]CCC=C1 + Cc1cc[c]cc1	4.486
C-H	COC(=O)C1C=[C]CCC1c1ccc(C)cc1 + hydrogen atom ([H])	4.745
C-H	COC(=O)C1[C]=CCCC1c1ccc(C)cc1 + hydrogen atom ([H])	4.776
C-H	COC(=O)C1C=CCCC1c1[c]cc(C)cc1 + hydrogen atom ([H])	4.838
C-H	COC(=O)C1C=CCCC1c1c[c]c(C)cc1 + hydrogen atom ([H])	4.868

COC(=O)C1CCC=CC1C#N:

bond	radicals formed	bond dissociation enthalpy (eV)
C-H	COC(=O)C1CCC=C[C]1C#N + hydrogen atom ([H])	3.423
C-H	COC(=O)C1C[CH]C=CC1C#N + hydrogen atom ([H])	3.664
C-O	methyl radical ([CH3]) + N#CC1C=CCCC1C([O])=O	3.845
C-H	COC(=O)[C]1CCC=CC1C#N + hydrogen atom ([H])	4.036
C-C	CO[C]=O + N#CC1[CH]CCC=C1	4.048
C-H	[CH2]OC(=O)C1CCC=CC1C#N + hydrogen atom ([H])	4.332
C-H	COC(=O)C1[CH]CC=CC1C#N + hydrogen atom ([H])	4.338
C-O	methoxy radical (C[O]) + N#CC1C=CCCC1[C]=O	4.373
C-C	COC(=O)C1[CH]C=CCC1 + [C]#N	4.510
C-H	COC(=O)C1CC[C]=CC1C#N + hydrogen atom ([H])	4.774
C-H	COC(=O)C1CCC=[C]C1C#N + hydrogen atom ([H])	4.846

COC(=O)C1CCC=CC1CC#N:

bond	radicals formed	bond dissociation enthalpy (eV)
C-C	COC(=O)C1[CH]C=CCC1 + [CH2]C#N	2.995
C-H	COC(=O)C1C[CH]C=CC1CC#N + hydrogen atom ([H])	3.660
C-H	COC(=O)C1CCC=C[C]1CC#N + hydrogen atom ([H])	3.662
C-O	methyl radical ([CH3]) + N#CCC1C=CCCC1C([O])=O	3.847
C-H	COC(=O)[C]1CCC=CC1CC#N + hydrogen atom ([H])	4.000
C-C	CO[C]=O + N#CCC1[CH]CCC=C1	4.052
C-H	COC(=O)C1CCC=CC1[CH]C#N + hydrogen atom ([H])	4.069
C-H	[CH2]OC(=O)C1CCC=CC1CC#N + hydrogen atom ([H])	4.318
C-H	COC(=O)C1[CH]CC=CC1CC#N + hydrogen atom ([H])	4.324
C-O	methoxy radical (C[O]) + N#CCC1C=CCCC1[C]=O	4.379
C-H	COC(=O)C1CC[C]=CC1CC#N + hydrogen atom ([H])	4.772
C-H	COC(=O)C1CCC=[C]C1CC#N + hydrogen atom ([H])	4.783
C-C	[CH2]C1C=CCCC1C(=O)OC + [C]#N	5.303

COC(=O)C1CCC=CC1CF:

bond	radicals formed	bond dissociation enthalpy (eV)
C-C	COC(=O)C1[CH]C=CCC1 + [CH2]F	3.334
C-H	COC(=O)C1CCC=C[C]1CF + hydrogen atom ([H])	3.641
C-H	COC(=O)C1C[CH]C=CC1CF + hydrogen atom ([H])	3.657
C-O	methyl radical ([CH3]) + [O]C(=O)C1CCC=CC1CF	3.801
C-H	COC(=O)[C]1CCC=CC1CF + hydrogen atom ([H])	3.959
C-C	CO[C]=O + FCC1[CH]CCC=C1	4.032
C-H	[CH2]OC(=O)C1CCC=CC1CF + hydrogen atom ([H])	4.312
C-H	COC(=O)C1[CH]CC=CC1CF + hydrogen atom ([H])	4.331
C-H	COC(=O)C1CCC=CC1[CH]F + hydrogen atom ([H])	4.346
C-O	methoxy radical (C[O]) + O=[C]C1CCC=CC1CF	4.357
C-H	COC(=O)C1CC[C]=CC1CF + hydrogen atom ([H])	4.766
C-H	COC(=O)C1CCC=[C]C1CF + hydrogen atom ([H])	4.779
C-F	[CH2]C1C=CCCC1C(=O)OC + fluorine atom ([F])	4.918

COC(=O)C1CCC=CC1c1ccccc1:

bond	radicals formed	bond dissociation enthalpy (eV)
C-H	COC(=O)C1CCC=C[C]1c1ccccc1 + hydrogen atom ([H])	3.448
C-H	COC(=O)C1C[CH]C=CC1c1ccccc1 + hydrogen atom ([H])	3.642
C-O	methyl radical ([CH3]) + [O]C(=O)C1CCC=CC1c1ccccc1	3.814
C-C	COC(=O)C1[CH]C=CCC1 + phenyl radical ([c]1ccccc1)	3.836
C-H	COC(=O)[C]1CCC=CC1c1ccccc1 + hydrogen atom ([H])	3.962
C-C	CO[C]=O + [CH]1CCC=CC1c1ccccc1	4.072
C-H	[CH2]OC(=O)C1CCC=CC1c1ccccc1 + hydrogen atom ([H])	4.315
C-H	COC(=O)C1[CH]CC=CC1c1ccccc1 + hydrogen atom ([H])	4.332
C-O	methoxy radical (C[O]) + O=[C]C1CCC=CC1c1ccccc1	4.375
C-H	COC(=O)C1CC[C]=CC1c1ccccc1 + hydrogen atom ([H])	4.754
C-H	COC(=O)C1CCC=[C]C1c1ccccc1 + hydrogen atom ([H])	4.778
C-H	COC(=O)C1CCC=CC1c1c[c]ccc1 + hydrogen atom ([H])	4.873
C-H	COC(=O)C1CCC=CC1c1[c]cccc1 + hydrogen atom ([H])	4.884
C-H	COC(=O)C1CCC=CC1c1cc[c]cc1 + hydrogen atom ([H])	4.892